# Bond strengths, calculated (gas phase, 298.15 K, ±2 kJ/mol)

## N#Cc1cc(C(F)(F)F)ccn1

| bond | radicals formed | bond dissociation enthalpy (kJ/mol) |
| --- | --- | --- |
| C-C | N#Cc1c[c]ccn1 + F[C](F)F | 449.9 |
| C-H | N#Cc1cc(C(F)(F)F)c[c]n1 + hydrogen atom ([H]) | 456.1 |
| C-H | N#Cc1cc(C(F)(F)F)[c]cn1 + hydrogen atom ([H]) | 483.0 |
| C-H | N#Cc1[c]c(C(F)(F)F)ccn1 + hydrogen atom ([H]) | 486.2 |
| C-F | N#Cc1cc([C](F)F)ccn1 + fluorine atom ([F]) | 490.1 |
| C-C | [C]#N + FC(F)(F)c1c[c]ncc1 | 523.0 |

## N#Cc1cc(C(N)=O)ccn1

| bond | radicals formed | bond dissociation enthalpy (kJ/mol) |
| --- | --- | --- |
| C-C | N#Cc1c[c]ccn1 + N[C]=O | 414.6 |
| C-N | N#Cc1cc([C]=O)ccn1 + amino radical ([NH2]) | 420.0 |
| C-H | N#Cc1cc(C(N)=O)c[c]n1 + hydrogen atom ([H]) | 455.1 |
| N-H | N#Cc1cc(C([NH])=O)ccn1 + hydrogen atom ([H]) | 467.2 |
| C-H | N#Cc1cc(C(N)=O)[c]cn1 + hydrogen atom ([H]) | 470.8 |
| C-H | N#Cc1[c]c(C(N)=O)ccn1 + hydrogen atom ([H]) | 471.5 |
| C-C | [C]#N + NC(=O)c1c[c]ncc1 | 525.4 |